## Geometry (calculated, gas phase, Å, at the energy minimum)

23
C10H10FNO
H -1.219 4.345 -3.019
C -0.749 -1.668 2.744
C 1.392 -2.775 2.501
N 0.010 2.138 -2.799
C 1.626 -2.033 1.349
C 0.224 0.573 -0.928
C -0.498 -0.937 1.593
O -1.209 2.445 -2.199
H -1.664 -1.546 3.304
H -1.239 -0.228 1.253
H 1.947 -0.600 -0.810
H 2.550 -2.176 0.806
H -0.733 0.860 -0.517
C 0.204 -2.576 3.176
H -2.039 3.093 -3.982
C 0.996 -0.360 -0.344
F -0.040 -3.287 4.288
C 0.648 1.236 -2.143
C 0.693 -1.107 0.875
C -1.840 3.452 -2.974
H 1.603 0.972 -2.581
H -2.773 3.672 -2.464
H 2.108 -3.492 2.871

Structure: CO/N=C\C=C\c1ccc(F)cc1

25
C10H10N2O3
N 1.889 0.967 -2.498
H 1.641 1.799 1.839
C 1.328 0.656 -1.386
H 1.688 -0.136 -5.488
H 0.918 -0.158 3.270
C -1.110 0.302 0.595
C 1.176 1.254 1.026
N -3.230 -2.012 2.601
C -1.004 -1.060 3.027
O -3.134 -2.602 3.667
C -2.179 -0.493 0.981
H -3.065 -0.586 0.372
H -1.172 0.863 -0.326
H -0.991 -1.594 3.963
O -4.194 -2.074 1.853
H 0.610 -0.157 -1.345
O 1.429 0.153 -3.520
C -2.103 -1.168 2.188
C 1.716 1.389 -0.200
H 2.548 2.068 -0.331
H 1.895 1.557 -4.970
C 0.053 -0.257 2.629
C 2.095 0.516 -4.722
C 0.029 0.417 1.402
H 3.168 0.359 -4.628

Structure: CO/N=C/C=C\c1ccc([N+](=O)[O-])cc1